Reaction thermochemistry (computed, isolated molecules, 298.15 K, machine-learned potential, ±0.6 kcal/mol):

{"reaction": "C1CSCSC1 + chlorine (ClCl) → ClC1CSCSC1 + hydrogen chloride (Cl)", "type": "chlorination of a saturated carbon", "reaction_enthalpy_kcal_per_mol": -28.3, "gibbs_energy_of_reaction_kcal_per_mol": -27.6}
{"reaction": "C1CSCSC1 + chlorine (ClCl) → ClC1CCSCS1 + hydrogen chloride (Cl)", "type": "chlorination of a saturated carbon", "reaction_enthalpy_kcal_per_mol": -29.5, "gibbs_energy_of_reaction_kcal_per_mol": -28.9}
{"reaction": "C1CSCSC1 + hydrogen peroxide (OO) → O=S1CCCSC1 + water (O)", "type": "oxidation of the sulfur atom with hydrogen peroxide", "reaction_enthalpy_kcal_per_mol": -51.2, "gibbs_energy_of_reaction_kcal_per_mol": -49.9}
{"reaction": "C1Cc2n[nH]nc21 + chlorine (ClCl) → ClC1Cc2n[nH]nc21 + hydrogen chloride (Cl)", "type": "chlorination of a saturated carbon", "reaction_enthalpy_kcal_per_mol": -27.8, "gibbs_energy_of_reaction_kcal_per_mol": -27.8}
{"reaction": "C1Cc2n[nH]nc2N1 + chlorine (ClCl) → ClC1Cc2n[nH]nc2N1 + hydrogen chloride (Cl)", "type": "chlorination of a saturated carbon", "reaction_enthalpy_kcal_per_mol": -33.2, "gibbs_energy_of_reaction_kcal_per_mol": -32.6}
{"reaction": "C1Cc2n[nH]nc2N1 + chlorine (ClCl) → ClC1CNc2n[nH]nc21 + hydrogen chloride (Cl)", "type": "chlorination of a saturated carbon", "reaction_enthalpy_kcal_per_mol": -28.1, "gibbs_energy_of_reaction_kcal_per_mol": -27.5}
{"reaction": "C1Cc2nnoc2C1 + chlorine (ClCl) → ClC1Cc2nnoc2C1 + hydrogen chloride (Cl)", "type": "chlorination of a saturated carbon", "reaction_enthalpy_kcal_per_mol": -28.9, "gibbs_energy_of_reaction_kcal_per_mol": -28.4}